Tautomeric equilibria (computed, isolated molecules, 298.15 K, ±0.02 eV):

tautomer A: tautomer B; ΔH (A to B) (eV); ΔG (A to B) (eV); B at equilibrium (%)
- N=C1C=CC(=CCC2CC2c2ccccc2)C=C1: Nc1ccc(C=CC2CC2c2ccccc2)cc1; -0.787; -0.828; >99
- OC(O)=C1CC1C=CC1CC1: O=C(O)C1CC1C=CC1CC1; -1.708; -1.674; >99
- OC(O)=C1CC1C=CC1CO1: O=C(O)C1CC1C=CC1CO1; -1.639; -1.609; >99
- OC(O)=C1CC1C=COc1ccccc1: O=C(O)C1CC1C=COc1ccccc1; -1.593; -1.603; >99
- OC(O)=CC1CC1C=CC1CC1: O=C(O)CC1CC1C=CC1CC1; -1.022; -1.023; >99
- OC(O)=CC=CC1CC1F: O=C(O)CC=CC1CC1F; -0.894; -0.884; >99
- OC=C1CC1C=CCCO: O=CC1CC1C=CCCO; -0.772; -0.811; >99